**Conformers of C1CNC[C@@H]2NCCC[C@H]2C1 (calculated, isolated molecules, atoms numbered as in the SMILES, hydrogens last, machine-learned potential, ±0.1 kcal/mol)**

conformer: shape | relative energy (kcal/mol)
1: C4 on C5 equatorial; C11 on C10 equatorial | 0.00
2: C4 on C5 equatorial; C11 on C10 equatorial | 1.40
3: C4 on C5 equatorial; C11 on C10 equatorial | 3.59
4: differs in other angles | 4.86